## Computed deprotonation enthalpies (isolated molecules, 298.15 K, from a machine-learned potential, ±2 kJ/mol)

### COc1ccc(CC(=O)COC(C)=O)cc1

ion formed	atom	deprotonation enthalpy (kJ/mol)
COc1ccc([CH-]C(=O)COC(C)=O)cc1	C	1448.6
COc1ccc(CC(=O)[CH-]OC(C)=O)cc1	C	1491.0
[CH2-]C(=O)OCC(=O)Cc1ccc(OC)cc1	C	1505.0

### C=CC(=O)OCC#N

ion formed	atom	deprotonation enthalpy (kJ/mol)
C=CC(=O)O[CH-]C#N	C	1513.4

### CC(=O)OCS(=O)(=O)NCN(C)C

ion formed	atom	deprotonation enthalpy (kJ/mol)
CC(=O)OCS(=O)(=O)[N-]CN(C)C	N	1423.0
[CH2-]C(=O)OCS(=O)(=O)NCN(C)C	C	1465.1
CC(=O)O[CH-]S(=O)(=O)NCN(C)C	C	1532.0

### C=CCC(=O)OCc1ccc(N)cc1

ion formed	atom	deprotonation enthalpy (kJ/mol)
C=C[CH-]C(=O)OCc1ccc(N)cc1	C	1480.8
C=CCC(=O)OCc1ccc([NH-])cc1	N	1506.7

### COC(=O)C1CC(C)OC1=O

ion formed	atom	deprotonation enthalpy (kJ/mol)
COC(=O)[C-]1CC(C)OC1=O	C	1446.6

### O=C(S)CC1CCC1

ion formed	atom	deprotonation enthalpy (kJ/mol)
O=C([S-])CC1CCC1	S	1404.4
O=C(S)[CH-]C1CCC1	C	1492.0

### Nc1n[nH]cc1Cl

ion formed	atom	deprotonation enthalpy (kJ/mol)
Nc1n[n-]cc1Cl	N	1455.2
[NH-]c1n[nH]cc1Cl	N	1543.2

### O=Cc1cccc(OCCO)c1

ion formed	atom	deprotonation enthalpy (kJ/mol)
O=Cc1cccc(OCC[O-])c1	O	1511.3